# Conformers (calculated, isolated molecules, atoms numbered as in the SMILES, hydrogens last, ±0.4 kJ/mol)

## CC(C)C(=S)COC(F)(F)F

conformer: shape, ΔE (kJ/mol)
1: C1-C2-C4-S5 -12°; C2-C4-C6-O7 -29°; C4-C6-O7-C8 -91°; C6-O7-C8-F9 175°, 0.00
2: C1-C2-C4-S5 -85°; C2-C4-C6-O7 -39°; C4-C6-O7-C8 158°; C6-O7-C8-F9 -64°, 2.97
3: C1-C2-C4-S5 -56°; C2-C4-C6-O7 -53°; C4-C6-O7-C8 153°; C6-O7-C8-F9 175°, 4.83
4: C1-C2-C4-S5 135°; C2-C4-C6-O7 -43°; C4-C6-O7-C8 -94°; C6-O7-C8-F9 -66°, 7.38
5: C1-C2-C4-S5 137°; C2-C4-C6-O7 85°; C4-C6-O7-C8 -168°; C6-O7-C8-F9 63°, 11.97

## N[C@](O)(c1ccccc1)c1cccc(OC(F)(F)F)c1

1: H21-N1-C2-O3 -55°; N1-C2-O3-H23 -73°; N1-C2-C4-C5 -22°; N1-C2-C10-C11 -136°; C13-C14-O15-C16 -171°, 0.00
2: H21-N1-C2-O3 64°; N1-C2-O3-H23 -73°; N1-C2-C4-C5 -25°; N1-C2-C10-C11 -142°; C13-C14-O15-C16 -164°, 0.08
3: H21-N1-C2-O3 59°; N1-C2-O3-H23 71°; N1-C2-C4-C5 -46°; N1-C2-C10-C11 -159°; C13-C14-O15-C16 173°, 1.11
4: H21-N1-C2-O3 58°; N1-C2-O3-H23 70°; N1-C2-C4-C5 -45°; N1-C2-C10-C11 -159°; C13-C14-O15-C16 -7°, 1.82
5: H21-N1-C2-O3 -62°; N1-C2-O3-H23 -56°; N1-C2-C4-C5 -174°; N1-C2-C10-C11 -105°; C13-C14-O15-C16 176°, 5.96

## COc1ccc(C/C(=N\O)NC(C)=O)cc1

1: C1-O2-C3-C4 -2°; C5-C6-C7-C8 -113°; C6-C7-C8-N9 -105°; C8-N9-O10-H24 -177°; C7-C8-N11-C12 28°, 0.00
2: C1-O2-C3-C4 -1°; C5-C6-C7-C8 -114°; C6-C7-C8-N9 -106°; C8-N9-O10-H24 -178°; C7-C8-N11-C12 28°, 0.03
3: C1-O2-C3-C4 0°; C5-C6-C7-C8 68°; C6-C7-C8-N9 -105°; C8-N9-O10-H24 -176°; C7-C8-N11-C12 29°, 0.71
4: C1-O2-C3-C4 2°; C5-C6-C7-C8 -89°; C6-C7-C8-N9 180°; C8-N9-O10-H24 -180°; C7-C8-N11-C12 180°, 6.61

## CC(=O)ON1CCN(C(C)(C)C)CC1

1: C1-C2-O4-N5 178°; C2-O4-N5-C6 87°; C7-N8-C9-C10 -178°; O4 on N5 equatorial; C9 on N8 equatorial, 0.00
2: C1-C2-O4-N5 -180°; C2-O4-N5-C6 121°; C7-N8-C9-C10 59°; O4 on N5 equatorial; C9 on N8 equatorial, 3.20
3: C1-C2-O4-N5 0°; C2-O4-N5-C6 -122°; C7-N8-C9-C10 -175°; O4 on N5 equatorial; C9 on N8 equatorial, 5.69
4: C1-C2-O4-N5 0°; C2-O4-N5-C6 -123°; C7-N8-C9-C10 -68°; O4 on N5 axial; C9 on N8 equatorial, 10.23

## C=C(c1cc(SC)nnn1)N(CO)[C@H]1CC[C@H](C(=O)CC)N1

1: C1-C2-C3-C4 -41°; C4-C5-S6-C7 -180°; C1-C2-N11-C12 162°; C2-N11-C12-O13 102°; N11-C12-O13-H31 -64°; hydrogen bond O13-H···N10 2.07 Å, 0.00
2: C1-C2-C3-C4 31°; C4-C5-S6-C7 178°; C1-C2-N11-C12 -145°; C2-N11-C12-O13 -112°; N11-C12-O13-H31 60°; hydrogen bond O13-H···N10 2.11 Å, 3.29
3: C1-C2-C3-C4 128°; C4-C5-S6-C7 -178°; C1-C2-N11-C12 -6°; C2-N11-C12-O13 80°; N11-C12-O13-H31 -61°; hydrogen bond N22-H···O19 2.18 Å, 4.13
4: C1-C2-C3-C4 -151°; C4-C5-S6-C7 178°; C1-C2-N11-C12 -133°; C2-N11-C12-O13 -121°; N11-C12-O13-H31 -172°, 6.52
5: C1-C2-C3-C4 162°; C4-C5-S6-C7 -180°; C1-C2-N11-C12 -32°; C2-N11-C12-O13 -131°; N11-C12-O13-H31 -173°; hydrogen bond N22-H···O19 2.18 Å, 18.02

## C=C(c1cc(SC)nnn1)N(CO)[C@H]1CC[C@@H](C(=O)CC)N1

1: C1-C2-C3-C4 33°; C4-C5-S6-C7 180°; C1-C2-N11-C12 31°; C2-N11-C12-O13 -88°; N11-C12-O13-H31 -80°; hydrogen bond O13-H···O19 1.94 Å, 0.00
2: C1-C2-C3-C4 33°; C4-C5-S6-C7 180°; C1-C2-N11-C12 -148°; C2-N11-C12-O13 -113°; N11-C12-O13-H31 62°; hydrogen bond O13-H···N10 2.14 Å; hydrogen bond N22-H···O13 2.27 Å, 0.57
3: C1-C2-C3-C4 -44°; C4-C5-S6-C7 -180°; C1-C2-N11-C12 141°; C2-N11-C12-O13 -60°; N11-C12-O13-H31 174°, 6.33
4: C1-C2-C3-C4 36°; C4-C5-S6-C7 179°; C1-C2-N11-C12 17°; C2-N11-C12-O13 -82°; N11-C12-O13-H31 -161°, 13.58